Geometry of CC(=O)NCC(O)(O)F, C4H8FNO3, computed (isolated molecules, Å, at the energy minimum)

Rotational constants (GHz): 3.399, 1.018, 0.951

17
C4H8FNO3
C 1.0581 -0.3097 -2.5109
C 0.3141 0.2023 -1.3097
O -0.7886 0.7338 -1.4160
N 0.9202 0.0556 -0.1143
C 0.3388 0.5447 1.1167
C -0.8894 -0.2334 1.5786
O -2.0268 0.0123 0.8734
O -1.0917 0.0532 2.9031
F -0.5780 -1.5846 1.4679
H 2.0228 -0.7441 -2.2613
H 0.4410 -1.0550 -3.0070
H 1.2029 0.5171 -3.2021
H 1.7527 -0.5005 -0.0637
H 1.0864 0.4718 1.9009
H 0.0497 1.5874 0.9995
H -1.7800 0.3065 -0.0249
H -2.0324 -0.0576 3.0696